## Computed conformers (isolated molecules, atoms numbered as in the SMILES, hydrogens last, ±0.1 kcal/mol)

### O/N=C/[C@H]1C[C@H]2OCO[C@H]2CCS1

conformer: shape | relative energy (kcal/mol)
1: H14-O1-N2-C3 -179°; N2-C3-C4-C5 -20° | 0.00
2: H14-O1-N2-C3 180°; N2-C3-C4-C5 -6° | 1.62
3: H14-O1-N2-C3 -179°; N2-C3-C4-C5 119° | 1.74
4: H14-O1-N2-C3 -179°; N2-C3-C4-C5 125° | 2.22
5: H14-O1-N2-C3 -179°; N2-C3-C4-C5 -10° | 2.52

### O/N=C/[C@H]1C[C@@H]2OCO[C@H]2CCS1

1: H14-O1-N2-C3 -178°; N2-C3-C4-C5 -10° | 0.00
2: H14-O1-N2-C3 179°; N2-C3-C4-C5 -10° | 0.51
3: H14-O1-N2-C3 180°; N2-C3-C4-C5 112° | 1.04
4: H14-O1-N2-C3 -179°; N2-C3-C4-C5 114° | 1.25

### O/N=C\[C@H]1C[C@H]2OCO[C@H]2CCS1

1: H14-O1-N2-C3 179°; N2-C3-C4-C5 76° | 0.00
2: H14-O1-N2-C3 179°; N2-C3-C4-C5 78° | 0.14
3: H14-O1-N2-C3 178°; N2-C3-C4-C5 82° | 0.24
4: H14-O1-N2-C3 178°; N2-C3-C4-C5 85° | 0.26
5: H14-O1-N2-C3 -179°; N2-C3-C4-C5 -48° | 2.41

### CP(C)[C@H]1C=C(CF)C1

1: C1-P2-C4-C5 -179°; C5-C6-C7-F8 -124° | 0.00
2: C1-P2-C4-C5 -58°; C5-C6-C7-F8 125° | 0.39
3: C1-P2-C4-C5 -159°; C5-C6-C7-F8 -123° | 0.59
4: C1-P2-C4-C5 -37°; C5-C6-C7-F8 -180° | 1.92